Calculated conformers of OB(O)[C@@H]1c2ocnc2N(C/N=C\c2ncn[nH]2)[C@@H]1F (isolated molecules, atoms numbered as in the SMILES, hydrogens last, ±0.1 kcal/mol)

| conformer | shape | energy above the lowest (kcal/mol) |
| --- | --- | --- |
| 1 | H21-O1-B2-O3 4°; O1-B2-O3-H22 -177°; O1-B2-C4-C5 -155°; C9-N10-C11-N12 65°; N10-C11-N12-C13 -171° | 0.00 |
| 2 | H21-O1-B2-O3 -175°; O1-B2-O3-H22 -179°; O1-B2-C4-C5 61°; C9-N10-C11-N12 63°; N10-C11-N12-C13 -173° | 2.38 |
| 3 | H21-O1-B2-O3 -4°; O1-B2-O3-H22 5°; O1-B2-C4-C5 15°; C9-N10-C11-N12 66°; N10-C11-N12-C13 -169° | 3.53 |